# Electron affinities of radicals, calculated (gas phase, 298.15 K, ±0.5 kcal/mol)

| radical | anion | electron affinity (kcal/mol) |
| --- | --- | --- |
| [CH2]C(=O)CC#CF | [CH2-]C(=O)CC#CF | 48.0 |
| [CH2]C(=O)CC#CCO | [CH2-]C(=O)CC#CCO | 49.6 |
| CC(=O)[CH]C#CCO | CC(=O)[CH-]C#CCO | 52.2 |
| CC(=O)[CH]C#CF | CC(=O)[CH-]C#CF | 53.4 |
| CC(=O)CC#CC[O] | CC(=O)CC#CC[O-] | 55.2 |